Computed tautomers (gas phase, 298.15 K, machine-learned potential, ±1.7 kJ/mol)

tautomer A: tautomer B; ΔH (A to B) (kJ/mol); ΔG (A to B) (kJ/mol); B at equilibrium (%)
C#CCC#CCC(N)=O: C#CCC#CC=C(N)O; 68; 69; <1
C#CCC#CCC(N)=O: C#CCC#CCC(=N)O; 51; 53; <1